Conformers (computed, isolated molecules, atoms numbered as in the SMILES, hydrogens last, ±0.1 kcal/mol)

**CC(=O)CCC(=O)/N=C/S**

conformer: shape, energy above the lowest (kcal/mol)
1: C1-C2-C4-C5 -173°; C2-C4-C5-C6 62°; C4-C5-C6-O7 26°; C5-C6-N8-C9 134°; N8-C9-S10-H19 -2°, 0.00
2: C1-C2-C4-C5 178°; C2-C4-C5-C6 62°; C4-C5-C6-O7 34°; C5-C6-N8-C9 126°; N8-C9-S10-H19 -2°, 0.03
3: C1-C2-C4-C5 165°; C2-C4-C5-C6 -64°; C4-C5-C6-O7 -15°; C5-C6-N8-C9 -140°; N8-C9-S10-H19 2°, 0.04
4: C1-C2-C4-C5 -167°; C2-C4-C5-C6 63°; C4-C5-C6-O7 18°; C5-C6-N8-C9 136°; N8-C9-S10-H19 178°, 0.65

**CC(=O)CCC(=O)/N=C\S**

1: C1-C2-C4-C5 -166°; C2-C4-C5-C6 64°; C4-C5-C6-O7 10°; C5-C6-N8-C9 92°; N8-C9-S10-H19 -3°, 0.00
2: C1-C2-C4-C5 174°; C2-C4-C5-C6 59°; C4-C5-C6-O7 -149°; C5-C6-N8-C9 -136°; N8-C9-S10-H19 -3°, 2.72
3: C1-C2-C4-C5 152°; C2-C4-C5-C6 -69°; C4-C5-C6-O7 3°; C5-C6-N8-C9 131°; N8-C9-S10-H19 14°, 3.00

**CC(=O)CCC(=O)/N=C/c1ccc(C#N)cc1**

1: C1-C2-C4-C5 178°; C2-C4-C5-C6 -61°; C4-C5-C6-O7 -37°; C5-C6-N8-C9 -118°; N8-C9-C10-C11 1°, 0.00
2: C1-C2-C4-C5 -175°; C2-C4-C5-C6 60°; C4-C5-C6-O7 34°; C5-C6-N8-C9 112°; N8-C9-C10-C11 -4°, 0.02
3: C1-C2-C4-C5 171°; C2-C4-C5-C6 59°; C4-C5-C6-O7 -153°; C5-C6-N8-C9 -130°; N8-C9-C10-C11 -178°, 1.60
4: C1-C2-C4-C5 174°; C2-C4-C5-C6 175°; C4-C5-C6-O7 -8°; C5-C6-N8-C9 -141°; N8-C9-C10-C11 178°, 2.49

**CC(=O)CCC(=O)/N=C\c1ccc(C#N)cc1**

1: C1-C2-C4-C5 -151°; C2-C4-C5-C6 65°; C4-C5-C6-O7 0°; C5-C6-N8-C9 107°; N8-C9-C10-C11 -12°, 0.00
2: C1-C2-C4-C5 150°; C2-C4-C5-C6 -64°; C4-C5-C6-O7 2°; C5-C6-N8-C9 -92°; N8-C9-C10-C11 -7°, 0.06
3: C1-C2-C4-C5 151°; C2-C4-C5-C6 -68°; C4-C5-C6-O7 0°; C5-C6-N8-C9 89°; N8-C9-C10-C11 25°, 2.74
4: C1-C2-C4-C5 156°; C2-C4-C5-C6 -80°; C4-C5-C6-O7 -135°; C5-C6-N8-C9 88°; N8-C9-C10-C11 -144°, 3.32